**Calculated vibrations (gas phase, harmonic)**

NN[C@@H]1CC[C@@H](CS[C@H]2CCCSC2)OC1, C11H22N2OS2

Frequencies (harmonic, cm-1): 20, 39, 46, 84, 94, 122, 156, 179, 198, 233, 244, 253, 271, 293, 310, 338, 344, 354, 404, 436, 458, 469, 475, 481, 507, 613, 690, 720, 764, 777, 813, 819, 846, 850, 855, 876, 880, 927, 943, 957, 971, 990, 1004, 1060, 1068, 1081, 1090, 1097, 1104, 1130, 1133, 1145, 1172, 1184, 1200, 1220, 1223, 1227, 1257, 1261, 1280, 1290, 1295, 1307, 1311, 1321, 1336, 1344, 1356, 1358, 1382, 1388, 1393, 1398, 1402, 1427, 1448, 1468, 1472, 1484, 1486, 1498, 1505, 1510, 1517, 1683, 2930, 2983, 3000, 3027, 3029, 3033, 3034, 3038, 3043, 3055, 3073, 3075, 3075, 3088, 3095, 3099, 3106, 3110, 3134, 3429, 3524, 3570
Zero-point energy: 879 kJ/mol
Entropy at 298.15 K (vibrations below 60 cm^-1 counted as 60): 546.3 J/(mol K)
Rotational constants (GHz): 0.583, 0.249, 0.196

NN[C@@H]1CC[C@H](CS[C@H]2CCCSC2)OC1, C11H22N2OS2

Frequencies (harmonic, cm-1): 11, 15, 37, 78, 96, 112, 142, 166, 190, 242, 250, 264, 272, 292, 315, 362, 374, 390, 417, 423, 447, 465, 474, 538, 575, 643, 667, 690, 762, 791, 799, 812, 831, 839, 850, 870, 899, 938, 942, 953, 961, 977, 1018, 1021, 1036, 1065, 1071, 1076, 1097, 1117, 1140, 1145, 1166, 1172, 1193, 1199, 1216, 1232, 1256, 1260, 1276, 1297, 1301, 1305, 1311, 1314, 1335, 1347, 1355, 1378, 1382, 1388, 1395, 1397, 1400, 1425, 1460, 1467, 1472, 1482, 1486, 1499, 1505, 1507, 1522, 1672, 2956, 3010, 3014, 3028, 3028, 3032, 3037, 3042, 3045, 3057, 3069, 3072, 3078, 3090, 3099, 3104, 3107, 3111, 3138, 3453, 3470, 3584
Zero-point energy: 879 kJ/mol
Entropy at 298.15 K (vibrations below 60 cm^-1 counted as 60): 545.5 J/(mol K)
Rotational constants (GHz): 1.342, 0.159, 0.153

NN[C@@H]1CC[C@@H](Cl)CS1, C5H11ClN2S

Frequencies (harmonic, cm-1): 66, 133, 174, 190, 232, 257, 276, 332, 351, 408, 421, 488, 520, 653, 748, 787, 804, 850, 872, 949, 953, 996, 1038, 1084, 1136, 1144, 1172, 1186, 1203, 1240, 1275, 1286, 1290, 1317, 1348, 1366, 1394, 1397, 1470, 1486, 1499, 1514, 1688, 3033, 3039, 3041, 3055, 3088, 3095, 3108, 3129, 3437, 3523, 3565
Zero-point energy: 443 kJ/mol
Entropy at 298.15 K (vibrations below 60 cm^-1 counted as 60): 402.8 J/(mol K)
Rotational constants (GHz): 2.946, 0.596, 0.522

NN[C@@H]1CC[C@@](F)(NO)[C@@H](N)O1, C5H13FN4O2

Frequencies (harmonic, cm-1): 69, 115, 137, 160, 177, 194, 248, 274, 297, 314, 331, 347, 367, 391, 464, 482, 512, 538, 577, 607, 698, 752, 822, 855, 870, 891, 958, 964, 997, 1008, 1042, 1045, 1085, 1115, 1131, 1146, 1193, 1236, 1242, 1253, 1274, 1320, 1329, 1335, 1360, 1373, 1384, 1391, 1423, 1436, 1479, 1490, 1516, 1517, 1642, 1666, 3053, 3058, 3078, 3080, 3114, 3120, 3458, 3477, 3494, 3520, 3579, 3594, 3844
Zero-point energy: 558 kJ/mol
Entropy at 298.15 K (vibrations below 60 cm^-1 counted as 60): 443.8 J/(mol K)
Rotational constants (GHz): 1.856, 0.612, 0.541